Computed vibrations (isolated molecules, harmonic):

C#C[C@@H]1CS[C@@H](OC(F)(F)F)[C@@H]1S(=O)(=O)Nc1nnon1, C8H7F3N4O4S2:

Vibrational wavenumbers, cm⁻¹: 19, 31, 34, 40, 58, 67, 101, 120, 127, 134, 180, 194, 212, 242, 251, 293, 306, 330, 361, 397, 432, 446, 462, 480, 500, 516, 556, 611, 624, 637, 642, 659, 666, 675, 687, 749, 757, 769, 777, 798, 825, 871, 893, 906, 944, 971, 1031, 1040, 1052, 1053, 1107, 1114, 1148, 1205, 1207, 1227, 1254, 1258, 1269, 1280, 1300, 1315, 1344, 1360, 1400, 1406, 1450, 1498, 1520, 1639, 2172, 3052, 3086, 3098, 3130, 3162, 3451, 3575
Zero-point energy: 109.4 kcal/mol
Entropy at 298.15 K (vibrations below 60 cm^-1 counted as 60): 602.3 J/(mol K)
Rotational constants (GHz): 0.388, 0.198, 0.162

C#C[C@@H]1CS[C@@H](OC(F)(F)F)[C@H]1S(=O)(=O)Nc1nnon1, C8H7F3N4O4S2:

Vibrational wavenumbers, cm⁻¹: 22, 33, 38, 43, 57, 63, 87, 118, 125, 134, 163, 189, 210, 220, 253, 295, 306, 330, 366, 400, 430, 440, 458, 480, 489, 521, 538, 593, 605, 631, 641, 647, 664, 672, 730, 750, 755, 768, 777, 804, 823, 885, 894, 912, 941, 978, 1007, 1052, 1052, 1071, 1104, 1107, 1165, 1200, 1212, 1220, 1247, 1260, 1267, 1275, 1308, 1318, 1333, 1379, 1398, 1404, 1457, 1501, 1519, 1640, 2174, 3069, 3081, 3084, 3130, 3146, 3451, 3585
Zero-point energy: 109.4 kcal/mol
Entropy at 298.15 K (vibrations below 60 cm^-1 counted as 60): 605.9 J/(mol K)
Rotational constants (GHz): 0.467, 0.183, 0.165

C#C[C@@H]1CS[C@H](OC(F)(F)F)[C@H]1S(=O)(=O)Nc1nnon1, C8H7F3N4O4S2:

Vibrational wavenumbers, cm⁻¹: 21, 22, 35, 46, 53, 64, 112, 120, 128, 147, 158, 180, 208, 250, 268, 301, 312, 334, 354, 397, 417, 444, 449, 476, 494, 510, 535, 583, 599, 630, 641, 652, 670, 673, 699, 750, 763, 770, 781, 807, 839, 892, 893, 920, 943, 976, 1019, 1053, 1068, 1084, 1102, 1108, 1165, 1200, 1209, 1222, 1250, 1252, 1264, 1272, 1295, 1318, 1338, 1374, 1400, 1403, 1451, 1491, 1516, 1641, 2174, 3063, 3074, 3083, 3101, 3144, 3451, 3595
Zero-point energy: 109.4 kcal/mol
Entropy at 298.15 K (vibrations below 60 cm^-1 counted as 60): 602.4 J/(mol K)
Rotational constants (GHz): 0.417, 0.193, 0.168

C#C[C@@H]1CS[C@H](S)[C@@H](S(C)(=O)=O)C1, C8H12O2S3:

Vibrational wavenumbers, cm⁻¹: 46, 56, 72, 126, 160, 164, 193, 219, 235, 242, 278, 293, 303, 318, 339, 370, 401, 428, 501, 530, 558, 645, 658, 661, 698, 713, 763, 774, 823, 858, 887, 919, 952, 979, 988, 1001, 1053, 1088, 1112, 1161, 1174, 1202, 1215, 1227, 1258, 1320, 1323, 1346, 1348, 1363, 1371, 1391, 1455, 1466, 1470, 1494, 2173, 2678, 3035, 3044, 3053, 3062, 3064, 3084, 3116, 3133, 3164, 3197, 3461
Zero-point energy: 119.0 kcal/mol
Entropy at 298.15 K (vibrations below 60 cm^-1 counted as 60): 497.1 J/(mol K)
Rotational constants (GHz): 0.761, 0.480, 0.367

C#C[C@@H]1CS[C@@H]([N+](=O)[O-])SC[C@@H]1[Si](C)(C)C, C10H17NO2S2Si:

Vibrational wavenumbers, cm⁻¹: 31, 40, 50, 69, 104, 109, 132, 142, 156, 166, 176, 192, 196, 198, 204, 222, 238, 259, 277, 285, 289, 353, 373, 414, 446, 490, 597, 614, 628, 652, 655, 680, 688, 698, 704, 705, 716, 761, 771, 773, 788, 827, 862, 867, 869, 880, 894, 902, 935, 1012, 1049, 1130, 1168, 1205, 1206, 1218, 1268, 1277, 1287, 1290, 1299, 1312, 1333, 1354, 1373, 1380, 1452, 1455, 1457, 1462, 1468, 1470, 1474, 1478, 1611, 2164, 3025, 3027, 3029, 3040, 3046, 3055, 3067, 3106, 3107, 3109, 3112, 3112, 3113, 3115, 3124, 3129, 3457
Zero-point energy: 160.8 kcal/mol
Entropy at 298.15 K (vibrations below 60 cm^-1 counted as 60): 599.7 J/(mol K)
Rotational constants (GHz): 0.551, 0.317, 0.264

C#C[C@@H]1CS[C@H]([N+](=O)[O-])SC[C@@H]1[Si](C)(C)C, C10H17NO2S2Si:

Vibrational wavenumbers, cm⁻¹: 38, 47, 51, 65, 83, 110, 118, 140, 152, 157, 172, 181, 198, 206, 216, 220, 240, 257, 267, 288, 306, 349, 368, 405, 433, 496, 599, 626, 652, 657, 674, 680, 686, 699, 705, 709, 720, 752, 763, 772, 790, 828, 863, 866, 869, 875, 893, 918, 926, 1006, 1051, 1119, 1177, 1192, 1213, 1229, 1248, 1275, 1288, 1290, 1295, 1299, 1317, 1345, 1367, 1379, 1455, 1459, 1460, 1462, 1469, 1472, 1478, 1487, 1610, 2165, 3020, 3025, 3025, 3031, 3042, 3047, 3075, 3104, 3104, 3106, 3107, 3112, 3112, 3123, 3134, 3134, 3458
Zero-point energy: 160.8 kcal/mol
Entropy at 298.15 K (vibrations below 60 cm^-1 counted as 60): 603.9 J/(mol K)
Rotational constants (GHz): 0.667, 0.258, 0.231